## Conformers, computed (isolated molecules, atoms numbered as in the SMILES, hydrogens last, from a machine-learned potential, ±0.1 kcal/mol)

### C[C@@H](CF)c1nccc2cnncc12

conformer	shape	energy above the lowest (kcal/mol)
1	C1-C2-C3-F4 -175°; C1-C2-C5-N6 -36°	0.00
2	C1-C2-C3-F4 63°; C1-C2-C5-N6 -21°	1.56
3	C1-C2-C3-F4 60°; C1-C2-C5-N6 125°	2.60

### C[C@@H](CF)c1nnns1

conformer	shape	energy above the lowest (kcal/mol)
1	C1-C2-C3-F4 60°; C1-C2-C5-N6 104°	0.00
2	C1-C2-C3-F4 -63°; C1-C2-C5-N6 -77°	0.66